Computed tautomeric equilibria (gas phase, 298.15 K, machine-learned potential, ±3 kJ/mol):

tautomer A: tautomer B; ΔH (A to B) (kJ/mol); ΔG (A to B) (kJ/mol)
- CC(O)=CC(CCC#N)c1ccccc1: CC(=O)CC(CCC#N)c1ccccc1; -40.2; -41.7
- C=C(O)CC(CCC#N)c1ccccc1: CC(=O)CC(CCC#N)c1ccccc1; -50.0; -51.6
- C=C(O)CC(CCN)c1ccccc1: CC(=O)CC(CCN)c1ccccc1; -48.7; -50.5
- CC(O)=CC(CCN)c1ccccc1: CC(=O)CC(CCN)c1ccccc1; -44.7; -51.3
- C=C(O)OC(CCC(C)=O)CC(C)(C)C: CC(=O)CCC(CC(C)(C)C)OC(C)=O; -109.7; -112.7
- CC(=O)OC(CC=C(C)O)CC(C)(C)C: CC(=O)CCC(CC(C)(C)C)OC(C)=O; -45.2; -46.6
- C=C(O)CCC(CC(C)(C)C)OC(=C)O: CC(=O)CCC(CC(C)(C)C)OC(C)=O; -174.1; -178.6
- C=C(O)OC(CC=C(C)O)CC(C)(C)C: CC(=O)CCC(CC(C)(C)C)OC(C)=O; -160.3; -164.4
- C=C(O)OC(CC=C(C)O)CC(F)(F)F: CC(=O)CCC(CC(F)(F)F)OC(C)=O; -158.7; -162.9
- C=C(O)CCC(CC(F)(F)F)OC(=C)O: CC(=O)CCC(CC(F)(F)F)OC(C)=O; -172.1; -176.8
- CC(=O)OC(CC=C(C)O)CC(F)(F)F: CC(=O)CCC(CC(F)(F)F)OC(C)=O; -43.9; -45.3
- C=C(O)OC(CCC(C)=O)CC(F)(F)F: CC(=O)CCC(CC(F)(F)F)OC(C)=O; -122.7; -128.3